Proton affinities, calculated (isolated molecules, 298.15 K, machine-learned potential, ±2 kJ/mol)

**O=CCC(O)C1CC1**

ion formed: atom | proton affinity (kJ/mol)
O=CCC([OH2+])C1CC1: O | 850.0
OC(CC=[OH+])C1CC1: O | 849.9

**O=CCC(O)C1CCC1**

O=CCC([OH2+])C1CCC1: O | 848.2
OC(CC=[OH+])C1CCC1: O | 848.2